# Computed effects of one substituent (isolated molecules, 298.15 K, ±0.6 kcal/mol)

## Addition of water to the C≡N bond with O

acetamido: CC(=O)NCC(N)(C#N)N(C)C | CC(=O)NCC(N)(C(N)=O)N(C)C | -22.9
methylthio: CSCC(N)(C#N)N(C)C | CSCC(N)(C(N)=O)N(C)C | -22.0
H: CN(C)C(C)(N)C#N | CN(C)C(C)(N)C(N)=O | -21.9
4-(trifluoromethyl)phenyl: CN(C)C(N)(C#N)Cc1ccc(C(F)(F)F)cc1 | CN(C)C(N)(Cc1ccc(C(F)(F)F)cc1)C(N)=O | -21.8
amino: CN(C)C(N)(C#N)CN | CN(C)C(N)(CN)C(N)=O | -21.4
isopropenyl: C=C(C)CC(N)(C#N)N(C)C | C=C(C)CC(N)(C(N)=O)N(C)C | -21.3

## Bond dissociation enthalpy

substituent: molecule | product | bond dissociation enthalpy (kcal/mol)
amino: CC(C)(C)c1cccc(C(=O)CN)c1 | CC(C)(C)c1cccc(C(=O)[CH]N)c1 + [H] | 76.1
dimethylamino: CN(C)CC(=O)c1cccc(C(C)(C)C)c1 | CN(C)[CH]C(=O)c1cccc(C(C)(C)C)c1 + [H] | 77.5
hydroxy: CC(C)(C)c1cccc(C(=O)CO)c1 | CC(C)(C)c1cccc(C(=O)[CH]O)c1 + [H] | 80.7
vinyl: C=CCC(=O)c1cccc(C(C)(C)C)c1 | C=C[CH]C(=O)c1cccc(C(C)(C)C)c1 + [H] | 80.7
acetamido: CC(=O)NCC(=O)c1cccc(C(C)(C)C)c1 | CC(=O)N[CH]C(=O)c1cccc(C(C)(C)C)c1 + [H] | 81.0
mercapto: CC(C)(C)c1cccc(C(=O)CS)c1 | CC(C)(C)c1cccc(C(=O)[CH]S)c1 + [H] | 81.0
methylthio: CSCC(=O)c1cccc(C(C)(C)C)c1 | CS[CH]C(=O)c1cccc(C(C)(C)C)c1 + [H] | 84.2
methoxy: COCC(=O)c1cccc(C(C)(C)C)c1 | CO[CH]C(=O)c1cccc(C(C)(C)C)c1 + [H] | 85.1
ethynyl: C#CCC(=O)c1cccc(C(C)(C)C)c1 | C#C[CH]C(=O)c1cccc(C(C)(C)C)c1 + [H] | 85.8
cyclopropyl: CC(C)(C)c1cccc(C(=O)CC2CC2)c1 | CC(C)(C)c1cccc(C(=O)[CH]C2CC2)c1 + [H] | 87.9
chloro: CC(C)(C)c1cccc(C(=O)CCl)c1 | CC(C)(C)c1cccc(C(=O)[CH]Cl)c1 + [H] | 90.2
formyl: CC(C)(C)c1cccc(C(=O)CC=O)c1 | CC(C)(C)c1cccc(C(=O)[CH]C=O)c1 + [H] | 90.2
acetoxy: CC(=O)OCC(=O)c1cccc(C(C)(C)C)c1 | CC(=O)O[CH]C(=O)c1cccc(C(C)(C)C)c1 + [H] | 90.6
fluoro: CC(C)(C)c1cccc(C(=O)CF)c1 | CC(C)(C)c1cccc(C(=O)[CH]F)c1 + [H] | 90.7
cyano: CC(C)(C)c1cccc(C(=O)CC#N)c1 | CC(C)(C)c1cccc(C(=O)[CH]C#N)c1 + [H] | 90.8
carboxy: CC(C)(C)c1cccc(C(=O)CC(=O)O)c1 | CC(C)(C)c1cccc(C(=O)[CH]C(=O)O)c1 + [H] | 91.4
methyl: CCC(=O)c1cccc(C(C)(C)C)c1 | C[CH]C(=O)c1cccc(C(C)(C)C)c1 + [H] | 91.6
carbamoyl: CC(C)(C)c1cccc(C(=O)CC(N)=O)c1 | CC(C)(C)c1cccc(C(=O)[CH]C(N)=O)c1 + [H] | 91.6
bromo: CC(C)(C)c1cccc(C(=O)CBr)c1 | CC(C)(C)c1cccc(C(=O)[CH]Br)c1 + [H] | 92.0
ethyl: CCCC(=O)c1cccc(C(C)(C)C)c1 | CC[CH]C(=O)c1cccc(C(C)(C)C)c1 + [H] | 92.0
isopropyl: CC(C)CC(=O)c1cccc(C(C)(C)C)c1 | CC(C)[CH]C(=O)c1cccc(C(C)(C)C)c1 + [H] | 92.0
tert-butyl: CC(C)(C)CC(=O)c1cccc(C(C)(C)C)c1 | CC(C)(C)[CH]C(=O)c1cccc(C(C)(C)C)c1 + [H] | 92.5
acetyl: CC(=O)CC(=O)c1cccc(C(C)(C)C)c1 | CC(=O)[CH]C(=O)c1cccc(C(C)(C)C)c1 + [H] | 92.7
aminomethyl: CC(C)(C)c1cccc(C(=O)CCN)c1 | CC(C)(C)c1cccc(C(=O)[CH]CN)c1 + [H] | 93.4
hydroxymethyl: CC(C)(C)c1cccc(C(=O)CCO)c1 | CC(C)(C)c1cccc(C(=O)[CH]CO)c1 + [H] | 94.0
methoxycarbonyl: COC(=O)CC(=O)c1cccc(C(C)(C)C)c1 | COC(=O)[CH]C(=O)c1cccc(C(C)(C)C)c1 + [H] | 95.9
H: CC(=O)c1cccc(C(C)(C)C)c1 | [CH2]C(=O)c1cccc(C(C)(C)C)c1 + [H] | 96.9
nitro: CC(C)(C)c1cccc(C(=O)C[N+](=O)[O-])c1 | CC(C)(C)c1cccc(C(=O)[CH][N+](=O)[O-])c1 + [H] | 97.1
trifluoromethyl: CC(C)(C)c1cccc(C(=O)CC(F)(F)F)c1 | CC(C)(C)c1cccc(C(=O)[CH]C(F)(F)F)c1 + [H] | 98.4
methylsulfonyl: CC(C)(C)c1cccc(C(=O)CS(C)(=O)=O)c1 | CC(C)(C)c1cccc(C(=O)[CH]S(C)(=O)=O)c1 + [H] | 99.0

## Loss of hydrogen chloride

substituent: molecule | product | reaction enthalpy (kcal/mol)
2-thienyl: O=[N+]([O-])CCC(Cl)c1cccs1 | O=[N+]([O-])CC=Cc1cccs1 + Cl | 11.8
vinyl: C=CC(Cl)CC[N+](=O)[O-] | C=CC=CC[N+](=O)[O-] + Cl | 12.0
nitro: O=[N+]([O-])CCC(Cl)[N+](=O)[O-] | O=[N+]([O-])C=CC[N+](=O)[O-] + Cl | 13.1
trifluoromethoxy: O=[N+]([O-])CCC(Cl)OC(F)(F)F | O=[N+]([O-])CC=COC(F)(F)F + Cl | 16.0
H: O=[N+]([O-])CCCCl | C=CC[N+](=O)[O-] + Cl | 16.2
phenoxy: O=[N+]([O-])CCC(Cl)Oc1ccccc1 | O=[N+]([O-])CC=COc1ccccc1 + Cl | 16.5